Calculated conformers (gas phase, atoms numbered as in the SMILES, hydrogens last, ±0.4 kJ/mol)

**COC(=O)[C@@H]1NCC[C@H]2c3nocc3CC[C@H]2O1**

conformer: shape | relative energy (kJ/mol)
1: C1-O2-C3-O4 1°; O2-C3-C5-N6 -143° | 0.0
2: C1-O2-C3-O4 0°; O2-C3-C5-N6 53° | 8.0
3: C1-O2-C3-O4 -1°; O2-C3-C5-N6 -63° | 9.1

**COC(=O)[C@@H]1NCN[C@@H]1C(=O)N[C@@H]1CCOC1**

1: C1-O2-C3-O4 10°; O2-C3-C5-N6 -155°; N8-C9-C10-O11 173°; C9-C10-N12-C13 178°; C10-N12-C13-C14 -82°; hydrogen bond N12-H···N8 2.16 Å | 0.0
2: C1-O2-C3-O4 9°; O2-C3-C5-N6 -152°; N8-C9-C10-O11 172°; C9-C10-N12-C13 -178°; C10-N12-C13-C14 -98°; hydrogen bond N12-H···N8 2.16 Å | 0.4
3: C1-O2-C3-O4 0°; O2-C3-C5-N6 -159°; N8-C9-C10-O11 146°; C9-C10-N12-C13 178°; C10-N12-C13-C14 179°; hydrogen bond N6-H···O4 2.14 Å | 1.0
4: C1-O2-C3-O4 4°; O2-C3-C5-N6 -119°; N8-C9-C10-O11 -174°; C9-C10-N12-C13 -173°; C10-N12-C13-C14 -168°; hydrogen bond N12-H···N8 2.19 Å | 9.2
5: C1-O2-C3-O4 4°; O2-C3-C5-N6 -120°; N8-C9-C10-O11 -174°; C9-C10-N12-C13 -176°; C10-N12-C13-C14 -94°; hydrogen bond N12-H···N8 2.17 Å | 10.4

**COC(=O)[C@@H]1NCN[C@H]1C(=O)N[C@H]1CCOC1**

1: C1-O2-C3-O4 3°; O2-C3-C5-N6 54°; N8-C9-C10-O11 163°; C9-C10-N12-C13 177°; C10-N12-C13-C14 173°; hydrogen bond N12-H···N8 2.14 Å | 0.0
2: C1-O2-C3-O4 0°; O2-C3-C5-N6 -180°; N8-C9-C10-O11 14°; C9-C10-N12-C13 -176°; C10-N12-C13-C14 166° | 1.0
3: C1-O2-C3-O4 0°; O2-C3-C5-N6 5°; N8-C9-C10-O11 1°; C9-C10-N12-C13 -176°; C10-N12-C13-C14 86°; hydrogen bond N8-H···O11 2.20 Å; hydrogen bond N12-H···O4 2.07 Å | 1.7
4: C1-O2-C3-O4 0°; O2-C3-C5-N6 4°; N8-C9-C10-O11 -2°; C9-C10-N12-C13 -177°; C10-N12-C13-C14 165°; hydrogen bond N8-H···O11 2.20 Å; hydrogen bond N12-H···O4 2.06 Å | 3.4
5: C1-O2-C3-O4 0°; O2-C3-C5-N6 -174°; N8-C9-C10-O11 20°; C9-C10-N12-C13 -169°; C10-N12-C13-C14 85°; hydrogen bond N8-H···O11 2.19 Å | 6.9

**COC(=O)[C@@H]1NCOC[C@@H]1C(=O)CF**

1: C1-O2-C3-O4 5°; O2-C3-C5-N6 -158°; C9-C10-C11-O12 -15°; C10-C11-C13-F14 1°; C3 on C5 axial; C11 on C10 equatorial | 0.0
2: C1-O2-C3-O4 -2°; O2-C3-C5-N6 -21°; C9-C10-C11-O12 -96°; C10-C11-C13-F14 -173°; C3 on C5 equatorial; C11 on C10 axial | 1.1
3: C1-O2-C3-O4 3°; O2-C3-C5-N6 172°; C9-C10-C11-O12 -135°; C10-C11-C13-F14 168°; C3 on C5 equatorial; C11 on C10 axial | 3.7
4: C1-O2-C3-O4 1°; O2-C3-C5-N6 -98°; C9-C10-C11-O12 -122°; C10-C11-C13-F14 22°; C3 on C5 axial; C11 on C10 equatorial | 4.4

**COC(=O)[C@@H]1NCOC[C@H]1C(=O)CF**

1: C1-O2-C3-O4 -2°; O2-C3-C5-N6 33°; C9-C10-C11-O12 31°; C10-C11-C13-F14 4°; C3 on C5 equatorial; C11 on C10 equatorial | 0.0
2: C1-O2-C3-O4 1°; O2-C3-C5-N6 -43°; C9-C10-C11-O12 74°; C10-C11-C13-F14 24°; C3 on C5 equatorial; C11 on C10 equatorial | 2.5
3: C1-O2-C3-O4 3°; O2-C3-C5-N6 -159°; C9-C10-C11-O12 -112°; C10-C11-C13-F14 -9°; C3 on C5 equatorial; C11 on C10 equatorial | 5.0
4: C1-O2-C3-O4 -1°; O2-C3-C5-N6 -50°; C9-C10-C11-O12 78°; C10-C11-C13-F14 25°; C3 on C5 equatorial; C11 on C10 equatorial | 9.5

**COC(=O)[C@@H]1NNC[C@@H]1N(CN)[C@]1(C#N)CCCC[C@H]1S(N)(=O)=O**

1: C1-O2-C3-O4 0°; O2-C3-C5-N6 39°; C8-C9-N10-C11 -18°; C9-N10-C11-N12 68°; N10-C11-N12-H36 69°; N10 on C13 axial; C14 on C13 equatorial; S21 on C20 axial | 0.0
2: C1-O2-C3-O4 2°; O2-C3-C5-N6 -165°; C8-C9-N10-C11 -17°; C9-N10-C11-N12 -69°; N10-C11-N12-H36 163°; N10 on C13 axial; C14 on C13 equatorial; S21 on C20 axial; hydrogen bond N6-H···O4 2.16 Å | 1.7
3: C1-O2-C3-O4 -2°; O2-C3-C5-N6 20°; C8-C9-N10-C11 -14°; C9-N10-C11-N12 -70°; N10-C11-N12-H36 -62° | 7.1
4: C1-O2-C3-O4 2°; O2-C3-C5-N6 24°; C8-C9-N10-C11 -39°; C9-N10-C11-N12 -142°; N10-C11-N12-H36 179° | 9.2
5: C1-O2-C3-O4 -3°; O2-C3-C5-N6 37°; C8-C9-N10-C11 -169°; C9-N10-C11-N12 144°; N10-C11-N12-H36 -87°; N10 on C13 equatorial; C14 on C13 axial; S21 on C20 equatorial | 10.5